## Isomers, calculated (gas phase, 298.15 K)

### C14H14O2 (±0.7 kcal/mol)

isomer	relative enthalpy (kcal/mol)
OCc1cccc(OCc2ccccc2)c1	0.0
Cc1ccc([C@@H](C=O)Cc2ccco2)cc1	4.3

### C12H18FN5O3S2 (±0.3 kcal/mol)

isomer	relative enthalpy (kcal/mol)
CNN[C@@H]1CSCS[C@@]1(F)C(=O)O[C@H](C)[C@H](O)c1nccnn1	0.0
CNN[C@@H]1CSCS[C@]1(F)C(=O)O[C@@H](C)[C@@H](O)c1nccnn1	2.7
CNN[C@@H]1CSCS[C@@]1(F)C(=O)O[C@@H](C)[C@@H](O)c1nccnn1	4.4
CNN[C@@H]1CSCS[C@@]1(F)C(=O)O[C@H](C)[C@@H](O)c1nccnn1	4.9

### C9H13N3O (±0.6 kcal/mol)

isomer	relative enthalpy (kcal/mol)
CC(C)(C)c1cc(C(N)=O)ncn1	0.0
CC(C)(C)c1nccc(C(N)=O)n1	0.0

### C8H9NO (±0.2 kcal/mol)

isomer	relative enthalpy (kcal/mol)
C=C(/C=C/CC#N)C(C)=O	0.0
C=C(/C=C\CC#N)C(C)=O	2.2

### C12H15NS (±0.2 kcal/mol)

isomer	relative enthalpy (kcal/mol)
C=C[C@@H](C)[C@@H]1Cc2cnccc2CS1	0.0
C=C[C@@H](C)[C@H]1Cc2cnccc2CS1	0.0

### C6H11BO4 (±0.2 kcal/mol)

isomer	relative enthalpy (kcal/mol)
O=C[C@@H](/C=C/CCO)B(O)O	0.0
O=C[C@@H](/C=C\CCO)B(O)O	1.3

### C16H11N5 (±0.9 kcal/mol)

isomer	relative enthalpy (kcal/mol)
c1ccc(Nc2cc3ncncc3c3nccnc23)cc1	0.0
c1cnc2cnc3ccc(Cc4cncnn4)cc3c2c1	26.2

### C8H7FN8O2 (±0.3 kcal/mol)

isomer	relative enthalpy (kcal/mol)
CO/N=C(/C#N)c1nc([C@@H](O)n2nnnc2F)c[nH]1	0.0
CO/N=C(\C#N)c1nc([C@@H](O)n2nnnc2F)c[nH]1	0.6